# Reaction energies, calculated (isolated molecules, 298.15 K, ±0.7 kcal/mol)

{"reaction": "COc1ccc(CC(=O)NCC2CO2)cc1 + ClCl → COc1ccc(CC(=O)NCC2CO2)c(Cl)c1 + Cl", "type": "chlorination of the aromatic ring", "heat_of_reaction_kcal_per_mol": -29.4}
{"reaction": "COc1ccc(CC(=O)NCC2CO2)cc1 + ClCl → COc1ccc(C(Cl)C(=O)NCC2CO2)cc1 + Cl", "type": "chlorination of a saturated carbon", "heat_of_reaction_kcal_per_mol": -27.6}
{"reaction": "C=CC(SC=CC#N)C(C)=O + Br → CC(=O)C(CCBr)SC=CC#N", "type": "addition of hydrogen bromide to the C=C bond", "heat_of_reaction_kcal_per_mol": -18.3}
{"reaction": "C=CC(SC=CC#N)C(C)=O + Cl → CC(=O)C(SC=CC#N)C(C)Cl", "type": "addition of hydrogen chloride to the C=C bond", "heat_of_reaction_kcal_per_mol": -17.1}
{"reaction": "COC(=O)C(N)NC(=O)c1ccccc1 + ClCl → COC(=O)C(N)NC(=O)c1cccc(Cl)c1 + Cl", "type": "chlorination of the aromatic ring", "heat_of_reaction_kcal_per_mol": -28.9}
{"reaction": "COC(=O)C(N)NC(=O)c1ccccc1 + O → COC(=O)C(N)N + O=C(O)c1ccccc1", "type": "hydrolysis of the C(=O)-N bond", "heat_of_reaction_kcal_per_mol": 5.1}
{"reaction": "CC(=O)Oc1cnccc1C(C)(C)C + O → CC(=O)O + CC(C)(C)c1ccncc1O", "type": "hydrolysis of the C(=O)-O bond", "heat_of_reaction_kcal_per_mol": -2.4}
{"reaction": "CC(=O)Oc1cnccc1C(C)(C)C + ClCl → CC(=O)Oc1cnc(Cl)cc1C(C)(C)C + Cl", "type": "chlorination of the aromatic ring", "heat_of_reaction_kcal_per_mol": -30.6}
{"reaction": "NC(=S)CC=O + CO → COC(O)CC(N)=S", "type": "addition of methanol to the carbonyl group", "heat_of_reaction_kcal_per_mol": -14.3}
{"reaction": "NC(=S)CC=O + C#N → N#CC(O)CC(N)=S", "type": "addition of hydrogen cyanide to the carbonyl group", "heat_of_reaction_kcal_per_mol": -14.5}
{"reaction": "NC(=O)c1ccc([N+](=O)[O-])nn1 + C → Cc1ccc([N+](=O)[O-])nn1 + NC=O", "type": "exchange of groups with methane", "heat_of_reaction_kcal_per_mol": 8.8}
{"reaction": "NC(=O)c1ccc([N+](=O)[O-])nn1 + O[N+](=O)[O-] → NC(=O)c1cc([N+](=O)[O-])c([N+](=O)[O-])nn1 + O", "type": "nitration of the aromatic ring with nitric acid", "heat_of_reaction_kcal_per_mol": -16.4}
{"reaction": "C=C[SiH2]OCS(C)(=O)=O + Cl → CS(=O)(=O)CO[SiH2]CCCl", "type": "addition of hydrogen chloride to the C=C bond", "heat_of_reaction_kcal_per_mol": -14.7}
{"reaction": "C=C[SiH2]OCS(C)(=O)=O + ClCl → C=C[SiH2]OCS(=O)(=O)CCl + Cl", "type": "chlorination of a saturated carbon", "heat_of_reaction_kcal_per_mol": -22.7}
{"reaction": "CC(C)(C)C1COC(C(F)F)O1 + ClCl → CC(C)(C)C1(Cl)COC(C(F)F)O1 + Cl", "type": "chlorination of a saturated carbon", "heat_of_reaction_kcal_per_mol": -32.6}
{"reaction": "CC(C)(C)C1COC(C(F)F)O1 + C → CC(C)C + CC1COC(C(F)F)O1", "type": "exchange of groups with methane", "heat_of_reaction_kcal_per_mol": 4.4}
{"reaction": "O=C1NC(CCl)C1C1CCC1 + [H][H] → CCC(C)C1C(=O)NC1CCl", "type": "opening of the four-membered ring with hydrogen", "heat_of_reaction_kcal_per_mol": -34.7}
{"reaction": "O=C1NC(CCl)C1C1CCC1 + [H][H] → CCCCC1C(=O)NC1CCl", "type": "opening of the four-membered ring with hydrogen", "heat_of_reaction_kcal_per_mol": -32.9}
{"reaction": "Cc1ccc(C(C=O)c2ccccc2)cc1 + CO → COC(O)C(c1ccccc1)c1ccc(C)cc1", "type": "addition of methanol to the carbonyl group", "heat_of_reaction_kcal_per_mol": -13.5}
{"reaction": "Cc1ccc(C(C=O)c2ccccc2)cc1 + ClCl → Cc1ccc(C(Cl)(C=O)c2ccccc2)cc1 + Cl", "type": "chlorination of a saturated carbon", "heat_of_reaction_kcal_per_mol": -27.4}
{"reaction": "CCCN(C)C(=O)CO → CCCN(C)C(=O)C=O + [H][H]", "type": "loss of hydrogen from the alcohol", "heat_of_reaction_kcal_per_mol": 24.3}
{"reaction": "CCCN(C)C(=O)CO + C → CCCN(C)C(C)=O + CO", "type": "exchange of groups with methane", "heat_of_reaction_kcal_per_mol": 7.7}
{"reaction": "Cc1nnnn1P(C)C + ClCl → Cc1nnnn1P(C)CCl + Cl", "type": "chlorination of a saturated carbon", "heat_of_reaction_kcal_per_mol": -24.6}
{"reaction": "Cc1nnnn1P(C)C + ClCl → CP(C)n1nnnc1CCl + Cl", "type": "chlorination of a saturated carbon", "heat_of_reaction_kcal_per_mol": -24.5}